Distorted molecules, calculated positions (Å) and forces (eV/Å, ±0.009). Atoms in the order of the SMILES, hydrogens last

CC#CC=C=CCC(F)F

Energy above the relaxed shape: 2.82 eV

atom x y z Fx Fy Fz
C1 -1.30 -2.09 -3.41 3.01 1.63 -3.00
C2 -0.34 -1.54 -2.44 -1.20 -1.48 -1.33
C3 0.47 -1.29 -1.59 0.79 -0.10 -0.60
C4 1.54 -0.96 -0.80 -7.53 3.61 8.35
C5 1.22 -0.38 0.56 0.59 -1.65 -4.23
C6 0.93 0.17 1.73 -0.08 -2.99 -0.10
C7 0.65 1.60 1.92 3.29 1.32 -0.96
C8 -0.74 1.84 2.32 2.28 3.02 3.55
F9 -0.99 1.29 3.59 0.01 0.55 -1.90
F10 -0.70 3.26 2.52 -1.28 -1.65 -0.23
H11 -2.04 -1.33 -3.51 -1.13 0.07 -0.27
H12 -1.66 -3.06 -3.19 -0.46 -0.82 0.36
H13 -0.74 -2.13 -4.55 -1.48 -0.01 3.17
H14 2.48 -0.96 -0.79 7.25 -0.73 -1.61
H15 0.77 -0.60 2.58 0.34 1.66 -1.26
H16 1.37 2.03 2.71 -1.31 -0.57 -0.74
H17 0.97 2.23 0.95 -1.21 -1.45 1.91
H18 -1.45 1.56 1.64 -1.90 -0.42 -1.11

Bond to hydrogen, length, relaxed length, force on H away from its neighbour:
C1–H11 1.07 1.09 0.86
C1–H12 1.06 1.09 0.98
C1–H13 1.27 1.09 -3.50
C4–H14 0.94 1.09 7.23
C6–H15 1.16 1.09 -2.08
C7–H16 1.15 1.09 -1.54
C7–H17 1.20 1.09 -2.63
C8–H18 1.02 1.08 2.17

CC[C@H]1C(=O)N[C@@H]1[C@@H]1CO1

Energy above the relaxed shape: 0.38 eV

atom x y z Fx Fy Fz
C1 -2.06 -1.16 0.27 -0.21 0.11 -1.43
C2 -1.79 0.11 -0.53 -2.36 1.10 -0.17
C3 -0.38 0.29 -0.93 1.56 -1.44 -0.55
C4 0.03 1.60 -1.57 -1.33 1.11 -2.55
O5 -0.34 2.22 -2.56 0.45 -0.77 1.30
N6 0.96 1.85 -0.64 1.17 0.20 1.62
C7 0.67 0.67 0.19 -0.45 -0.67 -0.45
C8 1.78 -0.29 0.42 1.23 0.11 -1.70
C9 1.84 -1.16 1.57 2.25 -0.17 -2.02
O10 2.69 0.01 1.47 -0.53 -0.16 0.69
H11 -1.46 -1.16 1.15 0.55 -0.17 0.91
H12 -1.78 -2.01 -0.37 -0.08 -0.08 0.34
H13 -3.11 -1.26 0.55 0.05 0.07 -0.03
H14 -2.12 1.01 0.03 0.31 -0.54 -0.08
H15 -2.47 0.17 -1.44 0.92 -0.34 0.75
H16 0.00 -0.59 -1.55 -0.42 0.93 0.68
H17 1.51 2.67 -0.41 -0.18 -0.15 -0.30
H18 0.20 0.86 1.14 -0.21 0.52 0.30
H19 2.36 -0.58 -0.49 -0.77 0.10 0.53
H20 2.37 -2.10 1.48 0.01 -0.02 0.06
H21 1.07 -1.14 2.24 -1.95 0.29 2.09

Bond to hydrogen, length, relaxed length, force on H away from its neighbour:
C1–H11 1.07 1.09 1.06
C1–H12 1.10 1.09 -0.16
C1–H13 1.09 1.08 -0.06
C2–H14 1.11 1.09 -0.57
C2–H15 1.14 1.10 -1.17
C3–H16 1.14 1.09 -1.23
N6–H17 1.01 1.01 -0.29
C7–H18 1.08 1.09 0.45
C8–H19 1.12 1.09 -0.86
C9–H20 1.08 1.09 0.02
C9–H21 1.02 1.09 2.85

CC(C)NC(=S)N[SiH3]

Energy above the relaxed shape: 0.42 eV

atom x y z Fx Fy Fz
C1 -0.89 1.81 1.30 0.72 -1.48 0.91
C2 0.42 0.95 1.16 -1.63 1.70 -1.58
C3 1.65 1.81 1.23 0.70 1.48 -0.60
N4 0.37 0.26 -0.12 1.48 1.21 -2.05
C5 -0.18 -0.91 -0.37 -1.66 -1.52 1.06
S6 -1.03 -1.81 0.83 0.66 0.49 -0.64
N7 -0.18 -1.43 -1.63 1.41 2.54 -0.11
Si8 -0.92 -2.90 -2.04 0.52 -2.45 -0.13
H9 -0.89 2.29 2.28 -0.11 -0.01 0.05
H10 -0.94 2.57 0.56 0.11 0.55 -0.72
H11 -1.75 1.15 1.22 0.11 0.18 0.06
H12 0.44 0.18 1.87 -0.03 -0.94 1.24
H13 1.68 2.37 2.19 0.10 -0.50 -0.77
H14 1.70 2.59 0.38 -0.39 -1.03 1.18
H15 2.54 1.21 1.09 0.13 0.00 0.32
H16 0.80 0.75 -0.96 -0.64 -0.66 1.51
H17 0.30 -0.85 -2.33 -0.33 -0.54 0.35
H18 -0.20 -4.07 -1.33 -0.64 0.80 -0.53
H19 -2.35 -2.91 -1.83 -0.41 -0.01 0.03
H20 -0.62 -3.03 -3.51 -0.12 0.18 0.45

Bond to hydrogen, length, relaxed length, force on H away from its neighbour:
C1–H9 1.09 1.08 0.04
C1–H10 1.06 1.10 0.89
C1–H11 1.09 1.08 -0.20
C2–H12 1.05 1.09 1.53
C3–H13 1.11 1.08 -0.91
C3–H14 1.15 1.09 -1.58
C3–H15 1.08 1.09 0.07
N4–H16 1.06 1.01 -1.76
N7–H17 1.03 1.01 -0.70
Si8–H18 1.55 1.46 -1.15
Si8–H19 1.45 1.46 0.41
Si8–H20 1.51 1.48 -0.48

CC(=O)O[C@H](C)CB(O)O

Energy above the relaxed shape: 1.49 eV

atom x y z Fx Fy Fz
C1 -1.16 2.82 0.02 -0.27 -2.54 -0.59
C2 -1.46 1.24 0.10 6.51 5.99 0.21
O3 -2.51 0.84 0.13 -5.68 -3.52 0.11
O4 -0.25 0.62 0.19 -0.64 -1.25 0.87
C5 -0.33 -0.83 0.40 -0.55 -1.15 -3.27
C6 -0.78 -1.29 1.79 -1.24 4.57 -1.93
C7 1.03 -1.40 0.00 0.97 3.87 3.31
B8 1.71 -0.95 -1.26 1.32 1.90 -4.44
O9 2.51 -1.82 -1.99 -0.09 0.84 -0.24
O10 1.59 0.35 -1.92 -0.59 -1.61 2.55
H11 -2.14 3.24 -0.06 -0.24 0.54 -0.41
H12 -0.71 3.15 0.93 0.47 0.10 0.54
H13 -0.49 2.98 -0.84 -0.31 0.33 0.19
H14 -1.00 -1.18 -0.50 0.46 0.42 2.15
H15 -0.87 -2.29 1.80 0.08 -3.35 0.31
H16 -1.80 -0.85 1.88 0.44 -0.30 0.49
H17 -0.13 -0.84 2.51 0.38 -0.13 0.64
H18 1.74 -1.03 0.85 -0.75 -0.67 -1.27
H19 1.04 -2.41 0.09 -0.13 -3.22 0.23
H20 2.88 -1.41 -2.81 -0.65 -0.45 1.39
H21 1.05 0.89 -1.30 0.51 -0.39 -0.84

Bond to hydrogen, length, relaxed length, force on H away from its neighbour:
C1–H11 1.07 1.09 0.46
C1–H12 1.07 1.08 0.69
C1–H13 1.10 1.09 -0.29
C5–H14 1.18 1.08 -2.03
C6–H15 1.00 1.09 3.33
C6–H16 1.11 1.09 -0.48
C6–H17 1.07 1.09 0.61
C7–H18 1.17 1.10 -1.59
C7–H19 1.01 1.09 3.23
O9–H20 0.99 0.96 -1.58
O10–H21 0.98 0.96 -1.02